Conformers (calculated, isolated molecules, atoms numbered as in the SMILES, hydrogens last, ±0.004 eV)

O/N=C/OC[C@H]1C[C@@H]2CCCC[C@@H]2NCN1:

conformer: shape, relative energy (eV)
- 1: H17-O1-N2-C3 180°; N2-C3-O4-C5 0°; C3-O4-C5-C6 177°; O4-C5-C6-C7 175°; C7 on C8 equatorial; N14 on C13 axial, 0.000
- 2: H17-O1-N2-C3 -178°; N2-C3-O4-C5 0°; C3-O4-C5-C6 -83°; O4-C5-C6-C7 176°; C7 on C8 equatorial; N14 on C13 axial, 0.027
- 3: H17-O1-N2-C3 179°; N2-C3-O4-C5 5°; C3-O4-C5-C6 -99°; O4-C5-C6-C7 -65°; C7 on C8 equatorial; N14 on C13 axial, 0.066
- 4: H17-O1-N2-C3 -178°; N2-C3-O4-C5 -6°; C3-O4-C5-C6 101°; O4-C5-C6-C7 165°; C7 on C8 equatorial; N14 on C13 axial; hydrogen bond N16-H···N2 2.25 Å, 0.118
- 5: H17-O1-N2-C3 179°; N2-C3-O4-C5 157°; C3-O4-C5-C6 -77°; O4-C5-C6-C7 178°; C7 on C8 equatorial; N14 on C13 axial, 0.177

O/N=C\OC[C@H]1C[C@H]2CCCC[C@H]2NCN1:

- 1: H17-O1-N2-C3 -2°; N2-C3-O4-C5 -170°; C3-O4-C5-C6 89°; O4-C5-C6-C7 176°; C7 on C8 equatorial; N14 on C13 axial, 0.000
- 2: H17-O1-N2-C3 -180°; N2-C3-O4-C5 -179°; C3-O4-C5-C6 178°; O4-C5-C6-C7 -179°, 0.025
- 3: H17-O1-N2-C3 -180°; N2-C3-O4-C5 172°; C3-O4-C5-C6 -101°; O4-C5-C6-C7 -63°, 0.049
- 4: H17-O1-N2-C3 179°; N2-C3-O4-C5 164°; C3-O4-C5-C6 -80°; O4-C5-C6-C7 -178°, 0.070

O/N=C/OCCC1(O)CNC1:

- 1: H12-O1-N2-C3 -177°; N2-C3-O4-C5 -5°; C3-O4-C5-C6 96°; O4-C5-C6-C7 -70°; C5-C6-C7-O8 -53°; hydrogen bond O8-H···N2 1.97 Å, 0.000
- 2: H12-O1-N2-C3 -178°; N2-C3-O4-C5 0°; C3-O4-C5-C6 -83°; O4-C5-C6-C7 -66°; C5-C6-C7-O8 64°, 0.065
- 3: H12-O1-N2-C3 -179°; N2-C3-O4-C5 -1°; C3-O4-C5-C6 -179°; O4-C5-C6-C7 66°; C5-C6-C7-O8 59°, 0.067
- 4: H12-O1-N2-C3 179°; N2-C3-O4-C5 1°; C3-O4-C5-C6 -78°; O4-C5-C6-C7 -60°; C5-C6-C7-O8 -59°, 0.079
- 5: H12-O1-N2-C3 -178°; N2-C3-O4-C5 0°; C3-O4-C5-C6 179°; O4-C5-C6-C7 -176°; C5-C6-C7-O8 -62°, 0.101

O/N=C\OCCC1(O)CNC1:

- 1: H12-O1-N2-C3 -179°; N2-C3-O4-C5 -180°; C3-O4-C5-C6 169°; O4-C5-C6-C7 -64°; C5-C6-C7-O8 -59°, 0.000
- 2: H12-O1-N2-C3 -180°; N2-C3-O4-C5 -166°; C3-O4-C5-C6 99°; O4-C5-C6-C7 -63°; C5-C6-C7-O8 -52°, 0.046
- 3: H12-O1-N2-C3 2°; N2-C3-O4-C5 163°; C3-O4-C5-C6 -73°; O4-C5-C6-C7 -62°; C5-C6-C7-O8 -59°, 0.052
- 4: H12-O1-N2-C3 -1°; N2-C3-O4-C5 173°; C3-O4-C5-C6 166°; O4-C5-C6-C7 -65°; C5-C6-C7-O8 -57°, 0.070

O/N=C/OCC[C@]12CCCNC[C@H]1CC2:

- 1: H16-O1-N2-C3 179°; N2-C3-O4-C5 0°; C3-O4-C5-C6 179°; O4-C5-C6-C7 -166°; C5-C6-C7-C8 -55°, 0.000
- 2: H16-O1-N2-C3 179°; N2-C3-O4-C5 -1°; C3-O4-C5-C6 -179°; O4-C5-C6-C7 58°; C5-C6-C7-C8 55°, 0.017
- 3: H16-O1-N2-C3 179°; N2-C3-O4-C5 0°; C3-O4-C5-C6 -179°; O4-C5-C6-C7 -170°; C5-C6-C7-C8 -59°, 0.020
- 4: H16-O1-N2-C3 -179°; N2-C3-O4-C5 0°; C3-O4-C5-C6 179°; O4-C5-C6-C7 171°; C5-C6-C7-C8 59°, 0.026
- 5: H16-O1-N2-C3 180°; N2-C3-O4-C5 0°; C3-O4-C5-C6 179°; O4-C5-C6-C7 -58°; C5-C6-C7-C8 -50°, 0.026

O/N=C/OCC[C@]12CCCNC[C@@H]1CC2:

- 1: H16-O1-N2-C3 -180°; N2-C3-O4-C5 0°; C3-O4-C5-C6 -179°; O4-C5-C6-C7 -169°; C5-C6-C7-C8 -56°, 0.000
- 2: H16-O1-N2-C3 180°; N2-C3-O4-C5 0°; C3-O4-C5-C6 -176°; O4-C5-C6-C7 83°; C5-C6-C7-C8 -62°, 0.012
- 3: H16-O1-N2-C3 -176°; N2-C3-O4-C5 -1°; C3-O4-C5-C6 -80°; O4-C5-C6-C7 -171°; C5-C6-C7-C8 -58°, 0.022
- 4: H16-O1-N2-C3 -179°; N2-C3-O4-C5 1°; C3-O4-C5-C6 -79°; O4-C5-C6-C7 -53°; C5-C6-C7-C8 -47°, 0.033